Heats of reaction, computed (isolated molecules, 298.15 K, ±3 kJ/mol):

reaction: type | heat of reaction (kJ/mol)
CCCC(=O)C=CCSC + hydrogen bromide, Br = CCCC(=O)CC(Br)CSC: addition of hydrogen bromide to the C=C bond | -62
CCCC(=O)C=CCSC + water, O = CCCC(=O)C(O)CCSC: addition of water to the C=C bond | -38
CCCC(=O)C=CCSC + hydrogen cyanide, C#N = CCCC(O)(C#N)C=CCSC: addition of hydrogen cyanide to the carbonyl group | -34
CCCC(=O)C=CCSC + hydrogen, [H][H] = CCCC(O)C=CCSC: hydrogenation of the C=O bond | -43
CCCC(=O)C=CCSC + methylamine, CN = CCCC(C=CCSC)=NC + water, O: imine formation with methylamine | -3
CCCC(=O)C=CCSC + hydrogen peroxide, OO = CCCC(=O)C=CCS(C)=O + water, O: oxidation of the sulfur atom with hydrogen peroxide | -216
CCCC(=O)C=CCSC + water, O = CCCC(=O)CC(O)CSC: addition of water to the C=C bond | -46
CCCC(=O)C=CCSC + methane, C = CC=CCSC + CCCC=O: exchange of groups with methane | 43